Calculated enthalpies of isomers (isolated molecules, 298.15 K):

C10H17N5O3S (±0.3 kcal/mol):

| isomer | enthalpy above the lowest of these (kcal/mol) |
| --- | --- |
| O=C(COC[C@@H]1CNC[C@H]1CCO)Nc1nnsn1 | 0.0 |
| O=C(COC[C@@H]1CNC[C@@H]1CCO)Nc1nnsn1 | 4.2 |

C15H25BrN2OS (±0.3 kcal/mol):

| isomer | enthalpy above the lowest of these (kcal/mol) |
| --- | --- |
| Br[C@@H]1NCC[C@H](/N=C/[C@@]23CCCCO[C@@H]2CCCC3)S1 | 0.0 |
| Br[C@@H]1NCC[C@@H](/N=C/[C@]23CCCCO[C@@H]2CCCC3)S1 | 0.1 |
| Br[C@@H]1NCC[C@@H](/N=C/[C@@]23CCCCO[C@@H]2CCCC3)S1 | 0.8 |
| Br[C@@H]1NCC[C@@H](/N=C\[C@]23CCCCO[C@H]2CCCC3)S1 | 8.2 |

C15H18N4O3 (±0.3 kcal/mol):

| isomer | enthalpy above the lowest of these (kcal/mol) |
| --- | --- |
| c1ccc2c(c1)O[C@@H](CNc1cnno1)N[C@H]1COCC[C@@H]21 | 0.0 |
| c1ccc2c(c1)O[C@@H](CNc1cnno1)N[C@H]1COCC[C@H]21 | 1.4 |
| c1ccc2c(c1)O[C@@H](CNc1cnno1)N[C@@H]1COCC[C@H]21 | 2.6 |
| c1ccc2c(c1)O[C@@H](CNc1cnno1)N[C@@H]1COCC[C@@H]21 | 3.9 |

C7H3F3O (±0.5 kcal/mol):

| isomer | enthalpy above the lowest of these (kcal/mol) |
| --- | --- |
| C#Cc1cocc1C(F)(F)F | 0.0 |
| C#Cc1ccc(C(F)(F)F)o1 | 0.9 |

C11H16N4O4 (±0.8 kcal/mol):

| isomer | enthalpy above the lowest of these (kcal/mol) |
| --- | --- |
| COC(=O)[C@@H](O)Cc1ccnc(N(C)CC(N)=O)n1 | 0.0 |
| CCO[C@@]1(O)CCCc2nc(C(=O)O)nnc2CN1 | 37.2 |
| COCn1cc(/C(=N/O)OC(=O)C2CCCC2)nn1 | 83.6 |
| CN(C(=O)c1cnc(C(/C=N/O)=N\O)o1)C(C)(C)C | 98.2 |
| COc1c(NN)ccc([C@@H](C#N)[C@@H](O)OC)c1NO | 100.7 |
| CCOc1cc([N+](=O)[O-])nnc1[C@@H](O)[C@H]1CCCN1 | 118.4 |

C11H10FNO (±0.6 kcal/mol):

| isomer | enthalpy above the lowest of these (kcal/mol) |
| --- | --- |
| OCCc1c(F)ccc2ccncc12 | 0.0 |
| NC(=O)CC=C=Cc1ccc(F)cc1 | 19.8 |

C19H35BO4 (±0.3 kcal/mol):

| isomer | enthalpy above the lowest of these (kcal/mol) |
| --- | --- |
| CCO[C@@H]1C[C@H]2CC[C@@]2(OC2CCCCCCC2)CC[C@H]1B(O)O | 0.0 |
| CCO[C@@H]1C[C@@H]2CC[C@@]2(OC2CCCCCCC2)CC[C@@H]1B(O)O | 0.6 |
| CCO[C@@H]1C[C@@H]2CC[C@]2(OC2CCCCCCC2)CC[C@H]1B(O)O | 1.3 |
| CCO[C@@H]1C[C@@H]2CC[C@@]2(OC2CCCCCCC2)CC[C@H]1B(O)O | 3.1 |

C10H15Cl (±0.2 kcal/mol):

| isomer | enthalpy above the lowest of these (kcal/mol) |
| --- | --- |
| ClC/C=C(/C1CCC1)C1CC1 | 0.0 |
| ClC/C=C(\C1CCC1)C1CC1 | 1.2 |